Calculated electron affinities of radicals (isolated molecules, 298.15 K, from a machine-learned potential, ±0.5 kcal/mol):

radical	anion	electron affinity (kcal/mol)
C=CCOC(=O)[CH]N	C=CCOC(=O)[CH-]N	24.8
C=CCOC(=O)C[NH]	C=CCOC(=O)C[NH-]	28.2
c1ccc2c3c(cnc2c1)CC[N]CC3	c1ccc2c3c(cnc2c1)CC[N-]CC3	28.7
C#CCC(=O)[CH]O	C#CCC(=O)[CH-]O	37.1
CN(C)[CH]C(=O)CC(O)CN	CN(C)[CH-]C(=O)CC(O)CN	38.6
C=CN([O])c1cccnn1	C=CN([O-])c1cccnn1	42.2
[CH2]C(=O)NCSCC(=O)OC	[CH2-]C(=O)NCSCC(=O)OC	46.6
[O]CC1CCCC(F)N1	[O-]CC1CCCC(F)N1	47.8
O=C1CC(c2ccccc2)CCN1[S]	O=C1CC(c2ccccc2)CCN1[S-]	48.5
COC(=O)[CH]SCNC(C)=O	COC(=O)[CH-]SCNC(C)=O	52.7
[CH2]C(=O)c1cccc(C(N)=O)c1	[CH2-]C(=O)c1cccc(C(N)=O)c1	54.5
[CH2]C(=O)CC(=O)OO	[CH2-]C(=O)CC(=O)OO	55.0
CN(C)CC(=O)[CH]C(O)CN	CN(C)CC(=O)[CH-]C(O)CN	55.0
C#C[CH]C(=O)CO	C#C[CH-]C(=O)CO	57.6
C#CCC(=O)C[O]	C#CCC(=O)C[O-]	59.0
CN(C)CC(=O)CC([O])CN	CN(C)CC(=O)CC([O-])CN	60.7
[CH2]C(=O)NC=C[N+](=O)[O-]	[CH2-]C(=O)NC=C[N+](=O)[O-]	63.0
CC(=O)CC(=O)O[O]	CC(=O)CC(=O)O[O-]	70.0
COC(=O)CSC[N]C(C)=O	COC(=O)CSC[N-]C(C)=O	71.4
CC(=O)OOC(=O)[CH]c1ccc([N+](=O)[O-])cc1	CC(=O)OOC(=O)[CH-]c1ccc([N+](=O)[O-])cc1	72.7
CC(=O)[CH]C(=O)OO	CC(=O)[CH-]C(=O)OO	75.0
CC(=O)c1cccc(C([NH])=O)c1	CC(=O)c1cccc(C([NH-])=O)c1	76.6
CC(=O)[N]C=C[N+](=O)[O-]	CC(=O)[N-]C=C[N+](=O)[O-]	82.4
[C]#CCC(=O)CO	[C-]#CCC(=O)CO	82.9